**Dissociation curves (computed, isolated molecules, molecules kept rigid in the shapes that they have in contact, zero with the same shapes far apart, machine-learned potential, ±0.004 eV)**

**CC(=S)N(C)C and acetamide (CC(N)=O), S···H**

distance (Å): energy (eV)
2.05: -0.168
2.25: -0.312
2.45: -0.344
2.65: -0.326
2.85: -0.289
3.15: -0.228
3.45: -0.175
3.95: -0.114
4.45: -0.077
5.45: -0.038
6.45: -0.022
8.45: -0.010

**N[C@@H]1CCC1=O and bromomethane (CBr), C···Br**

3.39: -0.096
3.59: -0.172
3.79: -0.190
3.99: -0.179
4.19: -0.158
4.49: -0.122
4.79: -0.092
5.29: -0.056
5.79: -0.034
6.79: -0.014
7.79: -0.007
9.79: -0.002

**CCCN=O and hydrogen fluoride (F), N···H**

1.40: -0.086
1.60: -0.331
1.80: -0.382
2.00: -0.356
2.20: -0.305
2.50: -0.225
2.80: -0.161
3.30: -0.092
3.80: -0.055
4.80: -0.024
5.80: -0.011
7.80: -0.004

**O=C=C[SiH3] and ethanol (CCO), Si···O**

2.67: -0.152
2.87: -0.229
3.07: -0.248
3.27: -0.236
3.47: -0.211
3.77: -0.167
4.07: -0.127
4.57: -0.076
5.07: -0.044
6.07: -0.013
7.07: -0.004
9.07: 0.001

**CCCC(Cl)Cl and hydrogen chloride (Cl), Cl···Cl**

3.34: -0.078
3.54: -0.142
3.74: -0.157
3.94: -0.148
4.14: -0.130
4.44: -0.101
4.74: -0.075
5.24: -0.045
5.74: -0.026
6.74: -0.009
7.74: -0.003
9.74: 0.000

**O=C(CO)NO and methane (C), C···C**

2.92: -0.023
3.12: -0.077
3.32: -0.089
3.52: -0.082
3.72: -0.070
4.02: -0.050
4.32: -0.035
4.82: -0.018
5.32: -0.010
6.32: -0.003
7.32: -0.002
9.32: 0.000